## Calculated torsional energies of CSc1cc[nH]n1 (gas phase, the rest relaxed at each angle, atoms numbered as in the SMILES, hydrogens last, ±0.4 kJ/mol)

C1-S2-C3-C4 angle (degrees): relative energy (kJ/mol)
-150: 2.9
-120: 6.2
-90: 7.7
-60: 8.7
-30: 7.7
0: 6.3
30: 7.7
60: 8.7
90: 7.7
120: 6.2
150: 2.9
180: 0.0